## Tautomeric equilibria, computed (isolated molecules, 298.15 K, machine-learned potential, ±1.5 kJ/mol)

tautomer A: tautomer B, ΔH (A to B) (kJ/mol), ΔG (A to B) (kJ/mol), B at equilibrium (%)
C#CCC1C(=O)OCC1Br: C#CCC1=C(O)OCC1Br, 81, 79, <1
O=[N+]([O-])C1CN=NN1: O=[N+]([O-])C1=NNNC1, 82, 81, <1
O=[N+]([O-])C1CN=NN1: O=[N+]([O-])C1CNN=N1, 23, 21, <1
O=[N+]([O-])C1CN=NN1: [O-][N+](O)=C1CN=NN1, 58, 56, <1
O=[N+]([O-])C1CN=NN1: [O-][N+](O)=C1CNN=N1, 60, 60, <1